# Calculated conformers (gas phase, atoms numbered as in the SMILES, hydrogens last, ±0.1 kcal/mol)

## CC/C=C\N(C)CC(C)(C)C

conformer,shape,ΔE (kcal/mol)
1,C1-C2-C3-C4 139°; C3-C4-N5-C6 62°; C4-N5-C7-C8 102°; N5-C7-C8-C9 61°,0.00
2,C1-C2-C3-C4 -138°; C3-C4-N5-C6 -37°; C4-N5-C7-C8 -98°; N5-C7-C8-C9 -58°,0.24
3,C1-C2-C3-C4 111°; C3-C4-N5-C6 -27°; C4-N5-C7-C8 -97°; N5-C7-C8-C9 -59°,0.26
4,C1-C2-C3-C4 66°; C3-C4-N5-C6 31°; C4-N5-C7-C8 99°; N5-C7-C8-C9 179°,0.38

## CC/C=C/N(C)CC(C)C

conformer,shape,ΔE (kcal/mol)
1,C1-C2-C3-C4 120°; C3-C4-N5-C6 7°; C4-N5-C7-C8 -87°; N5-C7-C8-C9 -177°,0.00
2,C1-C2-C3-C4 -110°; C3-C4-N5-C6 6°; C4-N5-C7-C8 -87°; N5-C7-C8-C9 -177°,0.09
3,C1-C2-C3-C4 -4°; C3-C4-N5-C6 -7°; C4-N5-C7-C8 86°; N5-C7-C8-C9 -60°,0.59
4,C1-C2-C3-C4 -114°; C3-C4-N5-C6 7°; C4-N5-C7-C8 62°; N5-C7-C8-C9 177°,0.98
5,C1-C2-C3-C4 120°; C3-C4-N5-C6 -4°; C4-N5-C7-C8 -94°; N5-C7-C8-C9 63°,1.80

## CC/C=C\N(C)CC(C)C

conformer,shape,ΔE (kcal/mol)
1,C1-C2-C3-C4 -136°; C3-C4-N5-C6 -71°; C4-N5-C7-C8 -66°; N5-C7-C8-C9 -60°,0.00
2,C1-C2-C3-C4 98°; C3-C4-N5-C6 2°; C4-N5-C7-C8 -92°; N5-C7-C8-C9 -177°,0.71
3,C1-C2-C3-C4 104°; C3-C4-N5-C6 -6°; C4-N5-C7-C8 -70°; N5-C7-C8-C9 -57°,1.51
4,C1-C2-C3-C4 103°; C3-C4-N5-C6 -161°; C4-N5-C7-C8 98°; N5-C7-C8-C9 64°,1.55
5,C1-C2-C3-C4 -100°; C3-C4-N5-C6 1°; C4-N5-C7-C8 -103°; N5-C7-C8-C9 -174°,1.92

## CC/C=C/N(C)CC1CC1

conformer,shape,ΔE (kcal/mol)
1,C1-C2-C3-C4 -122°; C3-C4-N5-C6 -7°; C4-N5-C7-C8 74°; N5-C7-C8-C9 90°,0.00
2,C1-C2-C3-C4 -113°; C3-C4-N5-C6 7°; C4-N5-C7-C8 -74°; N5-C7-C8-C9 -90°,0.04
3,C1-C2-C3-C4 120°; C3-C4-N5-C6 7°; C4-N5-C7-C8 -76°; N5-C7-C8-C9 152°,0.24
4,C1-C2-C3-C4 -114°; C3-C4-N5-C6 7°; C4-N5-C7-C8 -75°; N5-C7-C8-C9 153°,0.31
5,C1-C2-C3-C4 5°; C3-C4-N5-C6 7°; C4-N5-C7-C8 -73°; N5-C7-C8-C9 -90°,0.57

## CC/C=C\N(C)CCCl

conformer,shape,ΔE (kcal/mol)
1,C1-C2-C3-C4 -86°; C3-C4-N5-C6 -162°; C4-N5-C7-C8 -71°; N5-C7-C8-Cl9 174°,0.00
2,C1-C2-C3-C4 -96°; C3-C4-N5-C6 -6°; C4-N5-C7-C8 77°; N5-C7-C8-Cl9 -179°,0.05
3,C1-C2-C3-C4 161°; C3-C4-N5-C6 180°; C4-N5-C7-C8 60°; N5-C7-C8-Cl9 -180°,0.19
4,C1-C2-C3-C4 130°; C3-C4-N5-C6 -158°; C4-N5-C7-C8 -69°; N5-C7-C8-Cl9 174°,0.34
5,C1-C2-C3-C4 103°; C3-C4-N5-C6 -2°; C4-N5-C7-C8 -71°; N5-C7-C8-Cl9 -70°,0.55

## CC/C=C\N(C)CCOC

conformer,shape,ΔE (kcal/mol)
1,C1-C2-C3-C4 140°; C3-C4-N5-C6 -172°; C4-N5-C7-C8 -137°; N5-C7-C8-O9 -68°; C7-C8-O9-C10 179°,0.00
2,C1-C2-C3-C4 154°; C3-C4-N5-C6 -172°; C4-N5-C7-C8 50°; N5-C7-C8-O9 61°; C7-C8-O9-C10 -178°,0.19
3,C1-C2-C3-C4 146°; C3-C4-N5-C6 1°; C4-N5-C7-C8 73°; N5-C7-C8-O9 66°; C7-C8-O9-C10 -176°,0.23
4,C1-C2-C3-C4 -107°; C3-C4-N5-C6 -166°; C4-N5-C7-C8 55°; N5-C7-C8-O9 66°; C7-C8-O9-C10 -176°,0.55
5,C1-C2-C3-C4 -156°; C3-C4-N5-C6 175°; C4-N5-C7-C8 -61°; N5-C7-C8-O9 -178°; C7-C8-O9-C10 -178°,1.04